Calculated positions (Å) and forces (eV/Å, ±0.009), distorted molecules. Atoms in the order of the SMILES, hydrogens last

## Cl/C=C/C=C/Br

Energy above the relaxed shape: 0.275 eV

{"atoms": ["Cl", "C", "C", "C", "C", "Br", "H", "H", "H", "H"],
 "positions": [[-2.774, 1.893, -0.262], [-1.683, 0.578, -0.457], [-0.466, 0.567, 0.091], [0.444, -0.548, -0.087], [1.662, -0.554, 0.462], [2.981, -2.123, 0.222], [-2.073, -0.229, -1.058], [-0.138, 1.412, 0.684], [0.115, -1.388, -0.684], [2.05, 0.25, 1.067]],
 "forces": [[0.021, -0.021, 0.003], [-0.017, -0.001, -0.007], [0.05, 0.105, 0.075], [0.329, -0.409, -0.068], [1.003, -1.358, -0.27], [-1.642, 1.899, 0.273], [0.004, -0.012, -0.008], [-0.015, -0.019, -0.016], [-0.011, 0.003, -0.004], [0.28, -0.187, 0.024]]}

## N#C[C@H]1C=C[C@@H](C2CC2)C=C1

Energy above the relaxed shape: 3.405 eV

{"atoms": ["N", "C", "C", "C", "C", "C", "C", "C", "C", "C", "C", "H", "H", "H", "H", "H", "H", "H", "H", "H", "H", "H"],
 "positions": [[-0.776, 1.301, -4.144], [-1.064, 0.591, -3.221], [-1.372, -0.349, -2.099], [-0.162, -1.182, -1.804], [0.268, -1.144, -0.557], [-0.253, -0.495, 0.529], [1.061, 0.517, 1.094], [2.009, -0.131, 2.074], [0.947, 0.74, 2.678], [-1.294, 0.394, 0.214], [-1.942, 0.455, -0.873], [-2.126, -0.884, -2.5], [0.109, -1.739, -2.676], [1.131, -1.852, -0.368], [-0.31, -1.091, 1.48], [1.326, 1.274, 0.442], [1.962, -1.145, 2.317], [3.03, 0.156, 1.847], [0.196, 0.511, 3.244], [1.496, 1.925, 2.735], [-1.674, 0.986, 1.044], [-2.839, 0.982, -1.044]],
 "forces": [[-1.04, -2.441, 3.201], [1.114, 2.391, -2.705], [1.102, 3.339, 0.909], [-2.077, 1.244, -0.187], [3.927, -5.309, -2.669], [3.967, 2.91, 4.441], [-3.724, -4.135, 2.885], [0.0, 0.896, -1.122], [7.93, 6.74, -5.873], [-1.503, 1.431, 4.582], [-0.035, -1.476, -5.14], [-2.615, -2.316, -1.149], [1.045, -0.453, 0.211], [-0.844, 0.929, 0.034], [-0.619, 0.264, -1.104], [0.581, 1.371, -0.967], [-0.379, -1.616, -0.16], [0.03, 0.433, 0.99], [-4.101, -1.528, 3.046], [-2.204, -3.458, 0.796], [0.026, -0.03, 0.071], [-0.579, 0.816, -0.092]]}

## COC[C@@H](N)c1ccc(F)cc1

Energy above the relaxed shape: 1.606 eV

{"atoms": ["C", "O", "C", "C", "N", "C", "C", "C", "C", "F", "C", "C", "H", "H", "H", "H", "H", "H", "H", "H", "H", "H", "H", "H"],
 "positions": [[0.088, 3.088, -2.405], [0.681, 2.411, -1.216], [0.033, 1.155, -0.968], [0.799, 0.605, 0.24], [0.444, 1.584, 1.365], [0.207, -0.721, 0.616], [-1.018, -0.787, 1.34], [-1.593, -2.07, 1.637], [-0.933, -3.216, 1.039], [-1.47, -4.422, 1.361], [0.322, -3.144, 0.415], [0.762, -1.911, 0.166], [0.664, 4.0, -2.579], [0.185, 2.306, -3.277], [-0.985, 3.19, -2.201], [-0.97, 1.311, -0.72], [0.231, 0.433, -1.801], [1.856, 0.474, 0.088], [0.939, 2.471, 1.021], [1.126, 1.36, 2.144], [-1.471, 0.057, 1.71], [-2.47, -2.196, 2.089], [0.782, -4.154, 0.047], [1.785, -1.846, -0.438]],
 "forces": [[0.669, -3.15, 0.229], [-0.918, 0.662, -1.685], [3.877, -0.165, -0.524], [-2.36, 0.504, 1.582], [3.522, 0.816, -0.368], [-1.587, -0.318, 0.516], [1.158, -3.587, -0.576], [5.283, 0.219, -4.189], [-0.598, 1.156, 2.23], [0.294, 0.318, -0.497], [-2.127, -4.293, -0.058], [4.548, 2.262, -2.104], [-0.432, -0.258, 0.032], [-0.065, 1.751, 1.246], [0.297, 0.568, -0.205], [-1.723, -0.058, 0.221], [-0.646, 0.679, 0.252], [0.431, 0.301, -0.429], [-1.338, -1.194, 0.453], [-1.253, -0.043, -0.769], [-0.835, 1.89, 0.69], [-3.304, -0.408, 1.93], [-0.698, 2.287, 0.715], [-2.197, 0.061, 1.31]]}

## NC[C@@H](Br)Cc1ccccc1

Energy above the relaxed shape: 6.085 eV

{"atoms": ["N", "C", "C", "Br", "C", "C", "C", "C", "C", "C", "C", "H", "H", "H", "H", "H", "H", "H", "H", "H", "H", "H", "H"],
 "positions": [[0.833, 2.304, -1.379], [0.341, 1.036, -1.791], [1.225, -0.319, -1.652], [2.746, -0.007, -2.532], [1.492, -0.202, 0.035], [0.235, -0.579, 0.753], [-0.493, 0.561, 1.326], [-1.721, 0.412, 2.116], [-2.232, -0.962, 2.148], [-1.553, -2.117, 1.502], [-0.45, -1.711, 0.744], [0.141, 2.994, -1.683], [1.79, 2.428, -1.967], [0.285, 0.928, -3.098], [-0.609, 0.748, -1.472], [0.674, -1.039, -1.715], [2.249, -1.009, 0.08], [2.016, 0.672, 0.256], [-0.172, 1.504, 1.405], [-2.133, 1.08, 2.555], [-3.1, -1.192, 2.634], [-1.989, -2.968, 1.5], [0.089, -2.715, 0.352]],
 "forces": [[2.796, 0.028, -1.26], [1.016, -3.047, -6.264], [2.926, 12.453, 6.855], [2.658, -0.472, -1.668], [0.48, -4.619, -3.0], [-0.684, 6.486, 0.734], [-2.889, -4.23, 2.064], [6.684, -12.135, -7.52], [3.275, -0.002, -1.772], [1.009, 10.893, 0.818], [1.251, -7.813, -0.35], [0.712, -0.132, 0.021], [-2.998, 0.134, 1.803], [-0.5, 0.791, 3.054], [-1.58, 0.219, 0.902], [-5.604, -8.457, -1.868], [-0.303, 0.129, 0.725], [0.029, 1.656, 0.494], [2.064, 3.35, -0.474], [-4.945, 8.264, 5.143], [-2.193, -0.293, 1.446], [-2.397, -5.666, -0.092], [-0.808, 2.462, 0.208]]}

## C=C(C)/C=C/C=C\CC#N

Energy above the relaxed shape: 1.248 eV

{"atoms": ["C", "C", "C", "C", "C", "C", "C", "C", "C", "N", "H", "H", "H", "H", "H", "H", "H", "H", "H", "H", "H"],
 "positions": [[-3.371, -0.196, 1.39], [-2.097, -0.454, 1.057], [-1.36, -1.633, 1.623], [-1.405, 0.425, 0.126], [-0.132, 0.273, -0.287], [0.619, 1.031, -1.145], [1.748, 1.135, -1.687], [2.752, 0.062, -1.369], [3.943, 0.613, -0.715], [4.879, 1.058, -0.203], [-3.892, 0.657, 0.975], [-3.914, -0.828, 2.078], [-1.026, -2.302, 0.83], [-1.999, -2.195, 2.299], [-0.475, -1.311, 2.172], [-1.976, 1.268, -0.253], [0.446, -0.561, 0.089], [-0.123, 2.023, -1.542], [2.089, 1.909, -2.362], [2.335, -0.707, -0.724], [3.08, -0.43, -2.287]],
 "forces": [[-0.047, 0.077, -0.039], [0.164, -0.097, -0.006], [-0.019, -0.001, 0.004], [0.025, 0.361, -0.272], [0.095, -2.856, 2.023], [-7.562, 7.007, -1.859], [5.214, -1.305, -1.243], [0.888, -0.098, -0.275], [-0.033, -0.129, -0.049], [0.066, 0.063, 0.041], [0.008, -0.017, 0.012], [0.009, -0.007, 0.002], [-0.002, 0.008, 0.001], [-0.001, 0.006, 0.0], [0.003, -0.003, 0.002], [0.028, 0.023, -0.034], [-0.34, -0.456, 0.47], [1.852, -2.581, 1.061], [-0.37, 0.034, 0.135], [-0.031, 0.017, 0.004], [0.051, -0.049, 0.022]]}

## OB(O)CC(=S)[C@@H]1CO1

Energy above the relaxed shape: 1.993 eV

{"atoms": ["O", "B", "O", "C", "C", "S", "C", "C", "O", "H", "H", "H", "H", "H", "H", "H"],
 "positions": [[-1.443, 0.295, 2.733], [-1.17, 0.192, 1.419], [-2.236, -0.242, 0.6], [0.195, 0.804, 0.738], [0.979, -0.341, 0.272], [2.129, -0.958, 1.204], [0.847, -0.94, -1.01], [0.857, -0.172, -2.166], [-0.492, -0.561, -1.607], [-0.705, 0.716, 3.189], [-1.91, -0.359, -0.455], [-0.113, 1.441, -0.155], [0.524, 1.474, 1.47], [1.065, -2.067, -1.233], [0.957, -0.378, -3.152], [0.793, 1.0, -2.062]],
 "forces": [[0.664, 0.13, 0.399], [-2.04, 0.263, -2.692], [2.686, -0.318, -2.799], [-3.01, -0.096, -2.382], [1.801, 0.778, 2.24], [1.133, -0.791, 1.041], [-2.013, -3.907, -1.205], [-3.259, 6.563, 0.812], [1.995, -0.974, -0.668], [-0.303, -0.25, 0.113], [-1.004, 0.626, 4.377], [0.01, -0.814, 1.072], [1.727, 0.484, 0.981], [-0.271, 2.205, 1.229], [0.829, -1.663, -2.543], [1.056, -2.236, 0.025]]}

## C/C(N)=C\[N+](=O)[O-]

Energy above the relaxed shape: 0.182 eV

{"atoms": ["C", "C", "N", "C", "N", "O", "O", "H", "H", "H", "H", "H", "H"],
 "positions": [[0.606, -1.212, 0.391], [-0.2, 0.025, 0.423], [-0.925, 0.238, 1.554], [-0.364, 0.899, -0.579], [0.288, 0.742, -1.849], [0.065, 1.658, -2.678], [1.01, -0.223, -2.091], [0.532, -1.712, 1.388], [0.24, -1.954, -0.33], [1.618, -1.017, 0.223], [-1.336, 1.122, 1.733], [-0.627, -0.232, 2.43], [-0.924, 1.775, -0.529]],
 "forces": [[-1.316, -1.617, 1.38], [-0.55, 0.153, 0.057], [0.477, -1.278, 2.003], [1.379, -0.967, -1.173], [-0.31, 1.037, -0.83], [0.213, -0.964, 0.913], [-0.219, 0.183, 0.216], [0.023, 0.412, -0.633], [0.181, 0.498, 0.02], [1.48, 0.285, -0.536], [-0.272, 0.641, -0.189], [-0.279, 0.477, -1.308], [-0.808, 1.139, 0.079]]}

## C#C[C@@H]1C[C@@H]1c1ccncc1

Energy above the relaxed shape: 4.428 eV

{"atoms": ["C", "C", "C", "C", "C", "C", "C", "C", "N", "C", "C", "H", "H", "H", "H", "H", "H", "H", "H", "H"],
 "positions": [[0.739, -2.786, 0.832], [1.014, -1.998, -0.208], [0.914, -1.2, -1.48], [1.821, 0.054, -1.447], [0.323, 0.206, -1.235], [-0.512, 0.651, -0.251], [0.253, 1.316, 0.968], [-0.634, 1.741, 1.967], [-1.902, 1.283, 2.081], [-2.471, 0.685, 1.011], [-1.753, 0.391, -0.157], [0.777, -3.3, 1.725], [1.02, -1.862, -2.345], [2.375, 0.322, -2.34], [2.455, 0.171, -0.437], [-0.129, 0.458, -2.329], [1.095, 1.566, 0.74], [-0.039, 2.205, 2.798], [-3.579, 0.406, 1.105], [-2.304, -0.407, -0.886]],
 "forces": [[1.703, 5.682, -7.628], [-2.06, -4.289, 4.954], [1.811, -0.783, 3.058], [0.725, -0.125, 3.73], [1.574, -1.341, -9.549], [6.549, 3.022, 6.078], [-13.895, -3.202, -1.22], [3.159, -1.44, 0.007], [-0.99, 0.525, -0.818], [-0.624, 0.574, 1.652], [-7.236, -3.824, -0.926], [0.081, -0.749, 1.235], [-0.968, 0.791, -0.065], [-0.563, 0.28, 0.054], [-1.33, -0.436, -2.5], [0.821, -0.242, 2.421], [9.609, 2.914, -1.591], [-1.671, -0.098, -0.187], [1.915, 0.348, -0.022], [1.391, 2.393, 1.315]]}